Electron affinities of radicals, computed (isolated molecules, 298.15 K, ±0.5 kcal/mol)

radical: anion | electron affinity (kcal/mol)
- [CH2]C(=O)CC#CCBr: [CH2-]C(=O)CC#CCBr | 49.3